# Reaction energies, computed (gas phase, 298.15 K, ±0.8 kcal/mol)

{"reaction": "NC(=O)C1CCN(C(=O)O)C(=O)C1 + chlorine, ClCl ⇌ NC(=O)C1CC(=O)N(C(=O)O)C(Cl)C1 + hydrogen chloride, Cl", "type": "chlorination of a saturated carbon", "reaction_enthalpy_kcal_per_mol": -27.2, "delta_g_kcal_per_mol": -26.4}
{"reaction": "NC(=O)C1CCN(C(=O)O)C(=O)C1 + water, O ⇌ ammonia, N + O=C(O)C1CCN(C(=O)O)C(=O)C1", "type": "hydrolysis of the C(=O)-N bond", "reaction_enthalpy_kcal_per_mol": 1.2, "delta_g_kcal_per_mol": 1.6}
{"reaction": "NC(=O)C1CCN(C(=O)O)C(=O)C1 + methanol, CO ⇌ COC(=O)N1CCC(C(N)=O)CC1=O + water, O", "type": "esterification with methanol", "reaction_enthalpy_kcal_per_mol": 3.5, "delta_g_kcal_per_mol": 3.6}
{"reaction": "NC(=O)C1CCN(C(=O)O)C(=O)C1 + methane, C ⇌ CC1CCN(C(=O)O)C(=O)C1 + formamide, NC=O", "type": "exchange of groups with methane", "reaction_enthalpy_kcal_per_mol": 6.9, "delta_g_kcal_per_mol": 4.5}
{"reaction": "NC(=O)C1CCN(C(=O)O)C(=O)C1 + chlorine, ClCl ⇌ NC(=O)C1CCN(C(=O)O)C(=O)C1Cl + hydrogen chloride, Cl", "type": "chlorination of a saturated carbon", "reaction_enthalpy_kcal_per_mol": -23.6, "delta_g_kcal_per_mol": -22.9}
{"reaction": "NC(=O)C1CCN(C(=O)O)C(=O)C1 + methylamine, CN ⇌ CNC(=O)N1CCC(C(N)=O)CC1=O + water, O", "type": "condensation of the acid with methylamine", "reaction_enthalpy_kcal_per_mol": -7.1, "delta_g_kcal_per_mol": -7.1}